## Calculated conformers (isolated molecules, atoms numbered as in the SMILES, hydrogens last, machine-learned potential, ±0.4 kJ/mol)

### NC(=O)CCCCCc1ccccc1

{"conformer": "1", "shape": "H15-N1-C2-O3 -9°; N1-C2-C4-C5 -117°; C2-C4-C5-C6 68°; C4-C5-C6-C7 75°; C5-C6-C7-C8 -158°", "delta_e_kj_per_mol": 0.00}
{"conformer": "2", "shape": "H15-N1-C2-O3 -176°; N1-C2-C4-C5 -135°; C2-C4-C5-C6 70°; C4-C5-C6-C7 -175°; C5-C6-C7-C8 71°", "delta_e_kj_per_mol": 2.79}
{"conformer": "3", "shape": "H15-N1-C2-O3 -164°; N1-C2-C4-C5 -39°; C2-C4-C5-C6 -59°; C4-C5-C6-C7 180°; C5-C6-C7-C8 -54°", "delta_e_kj_per_mol": 4.92}
{"conformer": "4", "shape": "H15-N1-C2-O3 171°; N1-C2-C4-C5 -172°; C2-C4-C5-C6 -178°; C4-C5-C6-C7 -180°; C5-C6-C7-C8 -63°", "delta_e_kj_per_mol": 8.81}
{"conformer": "5", "shape": "H15-N1-C2-O3 -7°; N1-C2-C4-C5 -178°; C2-C4-C5-C6 -179°; C4-C5-C6-C7 -179°; C5-C6-C7-C8 -179°", "delta_e_kj_per_mol": 8.94}

### NC(=O)CCCCS

{"conformer": "1", "shape": "H9-N1-C2-O3 -174°; N1-C2-C4-C5 145°; C2-C4-C5-C6 -80°; C4-C5-C6-C7 67°; C5-C6-C7-S8 67°", "delta_e_kj_per_mol": 0.00}
{"conformer": "2", "shape": "H9-N1-C2-O3 7°; N1-C2-C4-C5 -154°; C2-C4-C5-C6 69°; C4-C5-C6-C7 -177°; C5-C6-C7-S8 -178°", "delta_e_kj_per_mol": 2.19}
{"conformer": "3", "shape": "H9-N1-C2-O3 -8°; N1-C2-C4-C5 156°; C2-C4-C5-C6 -68°; C4-C5-C6-C7 179°; C5-C6-C7-S8 66°", "delta_e_kj_per_mol": 2.68}
{"conformer": "4", "shape": "H9-N1-C2-O3 -10°; N1-C2-C4-C5 149°; C2-C4-C5-C6 -60°; C4-C5-C6-C7 -53°; C5-C6-C7-S8 -55°", "delta_e_kj_per_mol": 3.63}
{"conformer": "5", "shape": "H9-N1-C2-O3 -7°; N1-C2-C4-C5 -180°; C2-C4-C5-C6 -179°; C4-C5-C6-C7 -179°; C5-C6-C7-S8 179°", "delta_e_kj_per_mol": 5.30}

### NCCCCCC(F)(F)F

{"conformer": "1", "shape": "H11-N1-C2-C3 -177°; N1-C2-C3-C4 56°; C2-C3-C4-C5 61°; C3-C4-C5-C6 176°; C4-C5-C6-C7 -179°", "delta_e_kj_per_mol": 0.00}
{"conformer": "2", "shape": "H11-N1-C2-C3 171°; N1-C2-C3-C4 64°; C2-C3-C4-C5 177°; C3-C4-C5-C6 -180°; C4-C5-C6-C7 179°", "delta_e_kj_per_mol": 0.44}
{"conformer": "3", "shape": "H11-N1-C2-C3 -177°; N1-C2-C3-C4 56°; C2-C3-C4-C5 55°; C3-C4-C5-C6 60°; C4-C5-C6-C7 176°", "delta_e_kj_per_mol": 1.83}
{"conformer": "4", "shape": "H11-N1-C2-C3 -71°; N1-C2-C3-C4 61°; C2-C3-C4-C5 59°; C3-C4-C5-C6 175°; C4-C5-C6-C7 179°", "delta_e_kj_per_mol": 2.18}
{"conformer": "5", "shape": "H11-N1-C2-C3 58°; N1-C2-C3-C4 -176°; C2-C3-C4-C5 -66°; C3-C4-C5-C6 -175°; C4-C5-C6-C7 -180°", "delta_e_kj_per_mol": 2.88}

### NCCCCCC=O

{"conformer": "1", "shape": "H9-N1-C2-C3 172°; N1-C2-C3-C4 64°; C2-C3-C4-C5 176°; C3-C4-C5-C6 -180°; C4-C5-C6-C7 72°", "delta_e_kj_per_mol": 0.00}
{"conformer": "2", "shape": "H9-N1-C2-C3 178°; N1-C2-C3-C4 -180°; C2-C3-C4-C5 -179°; C3-C4-C5-C6 180°; C4-C5-C6-C7 72°", "delta_e_kj_per_mol": 0.48}
{"conformer": "3", "shape": "H9-N1-C2-C3 -178°; N1-C2-C3-C4 178°; C2-C3-C4-C5 -179°; C3-C4-C5-C6 -180°; C4-C5-C6-C7 67°", "delta_e_kj_per_mol": 2.62}
{"conformer": "4", "shape": "H9-N1-C2-C3 -63°; N1-C2-C3-C4 178°; C2-C3-C4-C5 66°; C3-C4-C5-C6 176°; C4-C5-C6-C7 -72°", "delta_e_kj_per_mol": 2.85}
{"conformer": "5", "shape": "H9-N1-C2-C3 -65°; N1-C2-C3-C4 -179°; C2-C3-C4-C5 -178°; C3-C4-C5-C6 -179°; C4-C5-C6-C7 177°", "delta_e_kj_per_mol": 3.13}

### NCCCCCCc1ccccc1

{"conformer": "1", "shape": "H14-N1-C2-C3 -59°; N1-C2-C3-C4 -180°; C2-C3-C4-C5 180°; C3-C4-C5-C6 -175°; C4-C5-C6-C7 -64°", "delta_e_kj_per_mol": 0.00}
{"conformer": "2", "shape": "H14-N1-C2-C3 173°; N1-C2-C3-C4 59°; C2-C3-C4-C5 58°; C3-C4-C5-C6 177°; C4-C5-C6-C7 178°", "delta_e_kj_per_mol": 0.10}
{"conformer": "3", "shape": "H14-N1-C2-C3 63°; N1-C2-C3-C4 178°; C2-C3-C4-C5 179°; C3-C4-C5-C6 174°; C4-C5-C6-C7 63°", "delta_e_kj_per_mol": 0.42}
{"conformer": "4", "shape": "H14-N1-C2-C3 -55°; N1-C2-C3-C4 177°; C2-C3-C4-C5 66°; C3-C4-C5-C6 175°; C4-C5-C6-C7 180°", "delta_e_kj_per_mol": 1.45}
{"conformer": "5", "shape": "H14-N1-C2-C3 -60°; N1-C2-C3-C4 -175°; C2-C3-C4-C5 -64°; C3-C4-C5-C6 -176°; C4-C5-C6-C7 -178°", "delta_e_kj_per_mol": 1.46}

### NCCCCCN[N+](=O)[O-]

{"conformer": "1", "shape": "H11-N1-C2-C3 -69°; N1-C2-C3-C4 -63°; C2-C3-C4-C5 87°; C3-C4-C5-C6 -130°; C4-C5-C6-N7 68°; hydrogen bond N7-H···N1 1.91 Å", "delta_e_kj_per_mol": 0.00}
{"conformer": "2", "shape": "H11-N1-C2-C3 88°; N1-C2-C3-C4 70°; C2-C3-C4-C5 -138°; C3-C4-C5-C6 92°; C4-C5-C6-N7 -54°; hydrogen bond N7-H···N1 1.96 Å", "delta_e_kj_per_mol": 1.29}
{"conformer": "3", "shape": "H11-N1-C2-C3 180°; N1-C2-C3-C4 -53°; C2-C3-C4-C5 -57°; C3-C4-C5-C6 -176°; C4-C5-C6-N7 -179°", "delta_e_kj_per_mol": 5.77}
{"conformer": "4", "shape": "H11-N1-C2-C3 -68°; N1-C2-C3-C4 -63°; C2-C3-C4-C5 -180°; C3-C4-C5-C6 -179°; C4-C5-C6-N7 -178°", "delta_e_kj_per_mol": 6.42}
{"conformer": "5", "shape": "H11-N1-C2-C3 -177°; N1-C2-C3-C4 179°; C2-C3-C4-C5 179°; C3-C4-C5-C6 -68°; C4-C5-C6-N7 -65°", "delta_e_kj_per_mol": 8.00}